Isomers (calculated, gas phase, 298.15 K, machine-learned potential, ±0.3 kcal/mol):

C8H14N4OS2

isomer,ΔH relative to the lowest isomer listed (kcal/mol)
NN[C@@H]1CCS[C@@H](OCc2cnns2)C1,0.0
NN[C@@H]1CCS[C@H](OCc2cnns2)C1,0.0

C17H23NO4S

isomer,ΔH relative to the lowest isomer listed (kcal/mol)
CS(=O)(=O)[C@@H]1C[C@@H]2C[C@H](C(=O)Oc3cc[nH]c3)[C@@]23CCCC[C@@H]13,0.0
CS(=O)(=O)[C@@H]1C[C@@H]2C[C@H](C(=O)Oc3cc[nH]c3)[C@@]23CCCC[C@H]13,11.0
CS(=O)(=O)[C@@H]1C[C@H]2C[C@@H](C(=O)Oc3cc[nH]c3)[C@@]23CCCC[C@@H]13,21.6
CS(=O)(=O)[C@@H]1C[C@@H]2C[C@@H](C(=O)Oc3cc[nH]c3)[C@]23CCCC[C@@H]13,50.7

C10H11ClFN3O4S2

isomer,ΔH relative to the lowest isomer listed (kcal/mol)
CS(=O)(=O)[C@@H]1CN[C@](Cl)(CC(=O)Oc2nccnc2F)S1,0.0
CS(=O)(=O)[C@@H]1CN[C@@](Cl)(CC(=O)Oc2nccnc2F)S1,2.4

C11H11FO3

isomer,ΔH relative to the lowest isomer listed (kcal/mol)
COC(=O)/C=C/[C@@H](O)c1ccc(F)cc1,0.0
COC(=O)/C=C\[C@@H](O)c1ccc(F)cc1,0.4